Tautomeric equilibria, calculated (isolated molecules, 298.15 K, ±0.5 kcal/mol)

| tautomer A | tautomer B | ΔH (A to B) (kcal/mol) | ΔG (A to B) (kcal/mol) |
| --- | --- | --- | --- |
| CC(C)(C)c1c[nH]c2cc(C(=O)O)ccc12 | CC(C)(C)C1=c2ccc(=C(O)O)cc2N=C1 | 43.5 | 43.3 |
| CC(C)(C)c1c[nH]c2cc(C(=O)O)ccc12 | CC(C)(C)C1C=Nc2cc(C(=O)O)ccc21 | 11.4 | 11.5 |
| CC(C)(C)c1c[nH]c2cc(C(=O)O)ccc12 | CC(C)(C)C1=C2C=CC(C(=O)O)C=C2N=C1 | 36.9 | 36.7 |
| c1nnc2c(n1)NC1CCC21 | C1=NC2=NC3CCC3C2=NN1 | 6.8 | 6.5 |
| c1nnc2c(n1)NC1CCC21 | C1=NN=C2C(=NC3CCC23)N1 | 8.9 | 8.6 |
| CC(=O)NC1CCN(C)C(=O)C1 | CC(O)=NC1C=C(O)N(C)CC1 | 35.7 | 36.8 |
| CC(=O)NC1CCN(C)C(=O)C1 | C=C(O)NC1C=C(O)N(C)CC1 | 46.7 | 47.9 |
| CC(=O)NC1CCN(C)C(=O)C1 | CC(=O)NC1C=C(O)N(C)CC1 | 21.6 | 22.0 |
| CC(=O)NC1CCN(C)C(=O)C1 | C=C(O)NC1CCN(C)C(=O)C1 | 24.7 | 25.8 |
| CC(=O)NC1CC(C)C(=O)O1 | CC(O)=NC1CC(C)=C(O)O1 | 34.5 | 34.9 |
| CC(=O)NC1CC(C)C(=O)O1 | C=C(O)NC1CC(C)=C(O)O1 | 45.9 | 46.2 |
| CC(=O)NC1CC(C)C(=O)O1 | CC(=O)NC1CC(C)=C(O)O1 | 23.7 | 23.8 |
| CC(=O)NC1CC(C)C(=O)O1 | C=C(O)NC1CC(C)C(=O)O1 | 23.3 | 24.2 |